# Conformers, calculated (gas phase, atoms numbered as in the SMILES, hydrogens last, ±0.4 kJ/mol)

## N#CCCOC(=O)/C=C/F

conformer: shape | relative energy (kJ/mol)
1: C2-C3-C4-O5 59°; C3-C4-O5-C6 79°; C4-O5-C6-O7 0°; O5-C6-C8-C9 -178° | 0.00
2: C2-C3-C4-O5 173°; C3-C4-O5-C6 80°; C4-O5-C6-O7 -2°; O5-C6-C8-C9 -180° | 0.36
3: C2-C3-C4-O5 59°; C3-C4-O5-C6 79°; C4-O5-C6-O7 1°; O5-C6-C8-C9 4° | 0.69
4: C2-C3-C4-O5 -64°; C3-C4-O5-C6 178°; C4-O5-C6-O7 1°; O5-C6-C8-C9 -179° | 2.06
5: C2-C3-C4-O5 174°; C3-C4-O5-C6 80°; C4-O5-C6-O7 -2°; O5-C6-C8-C9 -1° | 2.51

## N#CCCOC(=O)/C=C\F

1: C2-C3-C4-O5 -60°; C3-C4-O5-C6 -78°; C4-O5-C6-O7 0°; O5-C6-C8-C9 177° | 0.00
2: C2-C3-C4-O5 173°; C3-C4-O5-C6 79°; C4-O5-C6-O7 -2°; O5-C6-C8-C9 178° | 0.96
3: C2-C3-C4-O5 174°; C3-C4-O5-C6 80°; C4-O5-C6-O7 -1°; O5-C6-C8-C9 4° | 0.99
4: C2-C3-C4-O5 -179°; C3-C4-O5-C6 -180°; C4-O5-C6-O7 0°; O5-C6-C8-C9 -1° | 2.15

## COC(=O)[C@@H]1NC[C@@H]2C[C@@H]2[C@H]1O

1: C1-O2-C3-O4 0°; O2-C3-C5-N6 -35°; C10-C11-O12-H25 -176°; hydrogen bond O12-H···O4 2.12 Å | 0.00
2: C1-O2-C3-O4 0°; O2-C3-C5-N6 168°; C10-C11-O12-H25 72° | 7.62
3: C1-O2-C3-O4 1°; O2-C3-C5-N6 11°; C10-C11-O12-H25 170°; hydrogen bond O12-H···O4 2.07 Å | 8.92
4: C1-O2-C3-O4 0°; O2-C3-C5-N6 -163°; C10-C11-O12-H25 172° | 9.94
5: C1-O2-C3-O4 0°; O2-C3-C5-N6 -117°; C10-C11-O12-H25 -72° | 15.05

## COC(=O)[C@@H]1NC[C@@H]2C[C@H]2[C@H]1O

1: C1-O2-C3-O4 1°; O2-C3-C5-N6 -159°; C10-C11-O12-H25 172° | 0.00
2: C1-O2-C3-O4 -1°; O2-C3-C5-N6 -19°; C10-C11-O12-H25 178° | 1.33
3: C1-O2-C3-O4 1°; O2-C3-C5-N6 -144°; C10-C11-O12-H25 -74° | 3.11
4: C1-O2-C3-O4 2°; O2-C3-C5-N6 20°; C10-C11-O12-H25 171° | 3.28
5: C1-O2-C3-O4 -2°; O2-C3-C5-N6 155°; C10-C11-O12-H25 -75° | 5.78

## C[S@@](=O)CCc1ccc(C#N)cc1

1: C1-S2-C4-C5 -166°; S2-C4-C5-C6 -62°; C4-C5-C6-C7 95° | 0.00
2: C1-S2-C4-C5 -173°; S2-C4-C5-C6 177°; C4-C5-C6-C7 89° | 3.04
3: C1-S2-C4-C5 -89°; S2-C4-C5-C6 74°; C4-C5-C6-C7 73° | 4.08
4: C1-S2-C4-C5 -66°; S2-C4-C5-C6 -163°; C4-C5-C6-C7 80° | 5.20

## CC#C[C@@H](C=O)/C=C/OC(F)(F)F

1: C3-C4-C5-O6 139°; C3-C4-C7-C8 6°; C7-C8-O9-C10 171°; C8-O9-C10-F11 -60° | 0.00
2: C3-C4-C5-O6 129°; C3-C4-C7-C8 117°; C7-C8-O9-C10 -178°; C8-O9-C10-F11 60° | 4.52
3: C3-C4-C5-O6 138°; C3-C4-C7-C8 5°; C7-C8-O9-C10 -3°; C8-O9-C10-F11 62° | 5.37
4: C3-C4-C5-O6 -127°; C3-C4-C7-C8 131°; C7-C8-O9-C10 -2°; C8-O9-C10-F11 -60° | 8.72
5: C3-C4-C5-O6 130°; C3-C4-C7-C8 -122°; C7-C8-O9-C10 -174°; C8-O9-C10-F11 60° | 9.07